# Conformers of C#CC[C@@H](C=C)C[C@@H](C=C)C(C)C (calculated, isolated molecules, atoms numbered as in the SMILES, hydrogens last, ±0.4 kJ/mol)

{"conformer": "1", "shape": "C2-C3-C4-C5 -72°; C3-C4-C5-C6 123°; C3-C4-C7-C8 57°; C4-C7-C8-C9 54°; C7-C8-C9-C10 -121°", "energy_above_the_lowest_kj_per_mol": 0.00}
{"conformer": "2", "shape": "C2-C3-C4-C5 -74°; C3-C4-C5-C6 5°; C3-C4-C7-C8 56°; C4-C7-C8-C9 59°; C7-C8-C9-C10 -127°", "energy_above_the_lowest_kj_per_mol": 0.22}
{"conformer": "3", "shape": "C2-C3-C4-C5 64°; C3-C4-C5-C6 -114°; C3-C4-C7-C8 -179°; C4-C7-C8-C9 176°; C7-C8-C9-C10 9°", "energy_above_the_lowest_kj_per_mol": 3.54}
{"conformer": "4", "shape": "C2-C3-C4-C5 58°; C3-C4-C5-C6 123°; C3-C4-C7-C8 62°; C4-C7-C8-C9 57°; C7-C8-C9-C10 -126°", "energy_above_the_lowest_kj_per_mol": 6.06}
{"conformer": "5", "shape": "C2-C3-C4-C5 -74°; C3-C4-C5-C6 4°; C3-C4-C7-C8 53°; C4-C7-C8-C9 64°; C7-C8-C9-C10 22°", "energy_above_the_lowest_kj_per_mol": 6.43}